Computed enthalpies of isomers of C11H19NO (gas phase, 298.15 K, ±0.2 kcal/mol)

| isomer | relative enthalpy (kcal/mol) |
| --- | --- |
| C1C[C@H]2CCO[C@@]23CCNC[C@@H]3C1 | 18.2 |
| C1C[C@H]2CCO[C@]23CCNC[C@@H]3C1 | 0.0 |
| C1C[C@H]2CCO[C@]23CCNC[C@H]3C1 | 0.5 |
| C1C[C@H]2CCO[C@@]23CCNC[C@H]3C1 | 0.2 |